A relaxed molecule: calculated positions (Å); atoms in no particular order

{"atoms": ["C", "H", "H", "H", "H", "C", "C", "H", "H", "C", "O", "H", "H", "N", "H", "H", "C", "H", "C", "C", "C"],
 "positions": [[0.186, 3.316, 1.782], [1.627, 1.163, 2.109], [-2.551, 0.564, -0.895], [-0.133, 0.392, -0.907], [-3.533, -0.38, 0.35], [1.779, -1.429, -1.605], [-1.451, -0.699, 0.382], [2.125, -2.321, -2.121], [-0.311, -1.977, -1.67], [0.844, 1.058, 1.371], [0.857, -0.159, 0.822], [2.532, -1.146, -0.873], [0.515, -2.494, -0.21], [0.309, 4.331, 2.327], [-0.801, 2.009, 0.397], [1.7, -0.626, -2.338], [-2.57, -0.142, -0.075], [-1.477, -1.403, 1.205], [0.437, -1.68, -0.934], [0.013, 2.078, 1.098], [-0.099, -0.455, -0.214]]}

Bonds of each atom but hydrogen, with their lengths:
C1: N14 1.159, C20 1.425
C6: H8 1.087, H12 1.088, H16 1.090, C19 1.521
C7: C17 1.331, H18 1.083, C21 1.498
C10: H2 1.081, O11 1.335, C20 1.344
O11: C10 1.335, C21 1.440
N14: C1 1.159
C17: H3 1.082, H5 1.079, C7 1.331
C19: C6 1.521, H9 1.091, H13 1.092, C21 1.519
C20: C1 1.425, C10 1.344, H15 1.076
C21: H4 1.095, C7 1.498, O11 1.440, C19 1.519

Double bonds: C7=C17, C10=C20
Triple bond: C1#N14

SMILES: C=C[C@H](CC)O/C=C/C#N

Atoms in the order of the SMILES: C17, C7, C21, C19, C6, O11, C10, C20, C1, N14